Conformers (computed, isolated molecules, atoms numbered as in the SMILES, hydrogens last, from a machine-learned potential, ±0.4 kJ/mol)

C=C(C)c1cccc([C@H]2CO2)c1

| conformer | shape | energy above the lowest (kJ/mol) |
| --- | --- | --- |
| 1 | C1-C2-C4-C5 -25°; C7-C8-C9-C10 131° | 0.0 |
| 2 | C1-C2-C4-C5 25°; C7-C8-C9-C10 130° | 0.2 |
| 3 | C1-C2-C4-C5 -153°; C7-C8-C9-C10 -47° | 0.6 |
| 4 | C1-C2-C4-C5 -155°; C7-C8-C9-C10 132° | 0.8 |
| 5 | C1-C2-C4-C5 -29°; C7-C8-C9-C10 -50° | 0.9 |

C=C(C)c1cccc(CC(=O)O)c1

| conformer | shape | energy above the lowest (kJ/mol) |
| --- | --- | --- |
| 1 | C1-C2-C4-C5 -28°; C7-C8-C9-C10 -106°; C8-C9-C10-O11 -93°; C9-C10-O12-H24 -177° | 0.0 |
| 2 | C1-C2-C4-C5 151°; C7-C8-C9-C10 -101°; C8-C9-C10-O11 -93°; C9-C10-O12-H24 -176° | 0.2 |
| 3 | C1-C2-C4-C5 -151°; C7-C8-C9-C10 84°; C8-C9-C10-O11 -98°; C9-C10-O12-H24 -177° | 0.4 |
| 4 | C1-C2-C4-C5 -29°; C7-C8-C9-C10 -87°; C8-C9-C10-O11 100°; C9-C10-O12-H24 177° | 0.5 |
| 5 | C1-C2-C4-C5 -150°; C7-C8-C9-C10 -92°; C8-C9-C10-O11 -99°; C9-C10-O12-H24 -177° | 0.8 |